Tautomeric equilibria, calculated (isolated molecules, 298.15 K, ±0.4 to 0.9 kcal/mol)

tautomer A: tautomer B | ΔH (A to B) (kcal/mol) | ΔG (A to B) (kcal/mol)
CNC1CC(C)(OC(=O)C2CCCC2)Cc2cncnc21: CNC1CC(C)(OC(O)=C2CCCC2)Cc2cncnc21 | 24.5 | 24.5
CNC1CC([N+](=O)[O-])C1: CNC1CC(=[N+]([O-])O)C1 | 14.5 | 14.1
CNC1CC1NC(C)=O: C=C(O)NC1CC1NC | 23.0 | 25.0
CNC1CC1NC(C)=O: CNC1CC1N=C(C)O | 11.8 | 13.5
CNC1CCC2CCCC2(CNc2nn[nH]n2)C1: CNC1CCC2CCCC2(CN=c2nn[nH][nH]2)C1 | 29.2 | 29.6
CNC1CCC2CCCC2(CNc2nn[nH]n2)C1: CNC1CCC2CCCC2(CNc2nnn[nH]2)C1 | 0.3 | 1.1
CNC1CCC2CCCC2(CNc2nn[nH]n2)C1: CNC1CCC2CCCC2(CN=c2[nH]nn[nH]2)C1 | 12.3 | 11.6